**Reaction enthalpies from bond strengths (computed, isolated molecules, 298.15 K, bond dissociation enthalpies in kcal/mol, from a machine-learned potential, ±0.5 kcal/mol)**

CC(Br)S(C)(=O)=O + C (methane) -> CC(C)S(C)(=O)=O + Br (hydrogen bromide); broken C-Br in CC(Br)S(C)(=O)=O 68.0, C-H in C (methane) 104.7; formed C-C in CC(C)S(C)(=O)=O 90.4, Br-H in Br (hydrogen bromide) 87.2; ΔH 172.7 - 177.6 = -4.9 kcal/mol